Conformers of FC(F)(F)OCc1cnnc(Cl)c1 (computed, isolated molecules, atoms numbered as in the SMILES, hydrogens last, ±0.1 kcal/mol)

conformer	shape	energy above the lowest (kcal/mol)
1	F1-C2-O5-C6 61°; C2-O5-C6-C7 -177°; O5-C6-C7-C8 178°	0.00
2	F1-C2-O5-C6 -175°; C2-O5-C6-C7 100°; O5-C6-C7-C8 -172°	0.63
3	F1-C2-O5-C6 177°; C2-O5-C6-C7 170°; O5-C6-C7-C8 -48°	0.74